## Isomers (computed, isolated molecules, 298.15 K)

### C8H8ClF2N3OS2 (±1.1 kJ/mol)

| isomer | enthalpy above the lowest of these (kJ/mol) |
| --- | --- |
| FC(F)[C@]1(Cl)CSCO[C@H]1/N=C/c1csnn1 | 0 |
| FC(F)[C@]1(Cl)CSCO[C@@H]1/N=C/c1csnn1 | 8 |
| FC(F)[C@]1(Cl)CSCO[C@H]1/N=C\c1csnn1 | 20 |
| FC(F)[C@]1(Cl)CSCO[C@@H]1/N=C\c1csnn1 | 23 |

### C17H20N6O (±4 kJ/mol)

| isomer | enthalpy above the lowest of these (kJ/mol) |
| --- | --- |
| Cc1cnnc(NC(=O)Nc2cccc3c2NC[C@H]2CCC[C@@H]32)n1 | 0 |
| CN(C)c1ncnc2nn(C(=O)c3cccc(C(C)(C)C)c3)nc12 | 113 |
| C#C[C@H]1CCN(CC)[C@H](C(=O)n2cnc(Cc3ncccn3)n2)C1 | 240 |
| C[C@H](c1ccc(/C=C/c2c[nH]nn2)c(C(C)(C)C)c1)c1nnno1 | 335 |
| C(#C[C@H]1CCCC[C@H]1CNc1cnnnc1)OCc1ccncn1 | 449 |

### C20H30F2OSi (±1.4 kJ/mol)

| isomer | enthalpy above the lowest of these (kJ/mol) |
| --- | --- |
| C[Si](C)(C)[C@H]1CCC[C@@H]1O[C@@H]1CCCCc2cccc(C(F)F)c21 | 0 |
| C[Si](C)(C)[C@H]1CCC[C@H]1O[C@@H]1CCCCc2cccc(C(F)F)c21 | 0 |
| C[Si](C)(C)[C@H]1CCC[C@H]1O[C@H]1CCCCc2cccc(C(F)F)c21 | 1 |
| C[Si](C)(C)[C@H]1CCC[C@@H]1O[C@H]1CCCCc2cccc(C(F)F)c21 | 6 |

### C17H18 (±1.1 kJ/mol)

| isomer | enthalpy above the lowest of these (kJ/mol) |
| --- | --- |
| C(=C\c1ccccc1)/CCCc1ccccc1 | 0 |
| C(=C/c1ccccc1)/CCCc1ccccc1 | 3 |